## Conformers, calculated (gas phase, atoms numbered as in the SMILES, hydrogens last, from a machine-learned potential, ±0.4 kJ/mol)

### COC1CCN(CN)CC1

conformer,shape,ΔE (kJ/mol)
1,C1-O2-C3-C4 165°; C5-N6-C7-N8 168°; N6-C7-N8-H21 -48°; O2 on C3 equatorial; C7 on N6 equatorial,0.0
2,C1-O2-C3-C4 70°; C5-N6-C7-N8 68°; N6-C7-N8-H21 69°; O2 on C3 equatorial; C7 on N6 equatorial,1.7
3,C1-O2-C3-C4 -64°; C5-N6-C7-N8 70°; N6-C7-N8-H21 -71°; O2 on C3 equatorial; C7 on N6 equatorial,8.4
4,C1-O2-C3-C4 -70°; C5-N6-C7-N8 169°; N6-C7-N8-H21 171°; O2 on C3 equatorial; C7 on N6 equatorial,10.2
5,C1-O2-C3-C4 -69°; C5-N6-C7-N8 -64°; N6-C7-N8-H21 88°; O2 on C3 equatorial; C7 on N6 equatorial,13.3

### CC[C@@]12C[C@@H]1[C@@H](/C=N/O)CN2

conformer,shape,ΔE (kJ/mol)
1,C1-C2-C3-C4 -147°; C5-C6-C7-N8 -120°; C7-N8-O9-H22 180°,0.0
2,C1-C2-C3-C4 85°; C5-C6-C7-N8 -120°; C7-N8-O9-H22 180°,0.4
3,C1-C2-C3-C4 81°; C5-C6-C7-N8 16°; C7-N8-O9-H22 178°,2.3